Distorted molecules: computed positions (Å), relaxed positions (Å), forces (eV/Å, ±0.009) and work on the way back, half of force times distance (eV); atoms in the order of the SMILES, hydrogens last

# COc1ccc(/C(=C\C2CC2)C2CC2)cc1

atom x y z x0 y0 z0 Fx Fy Fz work
C1 -1.304 5.136 0.350 -1.325 5.131 0.337 -1.141 0.900 -0.385 0.012
O2 -1.914 4.036 -0.306 -1.908 4.007 -0.291 0.549 -0.560 0.217 0.011
C3 -1.343 2.806 -0.069 -1.332 2.799 -0.046 0.755 0.628 1.191 0.016
C4 -0.225 2.581 0.778 -0.220 2.606 0.767 0.408 1.792 0.143 0.023
C5 0.314 1.318 0.964 0.289 1.319 0.943 -1.002 -0.683 -0.745 0.020
C6 -0.283 0.194 0.308 -0.279 0.214 0.313 0.260 1.702 0.751 0.019
C7 0.251 -1.146 0.525 0.265 -1.151 0.516 0.109 -0.474 0.087 0.002
C8 0.406 -2.022 -0.469 0.434 -2.025 -0.490 0.412 0.143 -0.928 0.015
C9 0.273 -1.737 -1.920 0.243 -1.767 -1.928 -0.619 -2.949 0.736 0.051
C10 -0.544 -2.773 -2.745 -0.539 -2.766 -2.751 -0.378 1.131 -0.604 0.005
C11 0.913 -2.662 -2.917 0.947 -2.660 -2.918 1.837 0.321 -0.535 0.032
C12 0.606 -1.516 1.919 0.603 -1.499 1.924 -0.946 0.703 0.679 0.009
C13 1.511 -2.635 2.295 1.512 -2.636 2.283 0.413 0.017 -1.289 0.008
C14 1.963 -1.216 2.475 1.989 -1.223 2.461 0.833 -0.052 -0.905 0.017
C15 -1.418 0.453 -0.467 -1.412 0.433 -0.483 -0.589 -1.845 -0.775 0.023
C16 -1.952 1.722 -0.634 -1.933 1.701 -0.664 -1.087 -0.218 -1.308 0.012
H17 -1.386 5.033 1.435 -1.377 5.047 1.424 0.149 -0.008 -0.063 0.001
H18 -0.265 5.259 0.043 -0.284 5.258 0.033 -0.049 0.072 0.036 0.000
H19 -1.925 6.024 0.036 -1.904 5.989 0.011 0.865 -0.881 0.324 0.020
H20 0.272 3.467 1.263 0.260 3.435 1.263 -0.588 -1.161 -0.514 0.022
H21 1.173 1.184 1.604 1.152 1.182 1.579 0.010 0.003 -0.004 0.000
H22 0.772 -3.005 -0.221 0.764 -3.028 -0.240 -0.017 -0.276 -0.017 0.003
H23 0.135 -0.767 -2.222 0.137 -0.732 -2.217 -0.166 2.084 -0.506 0.035
H24 -0.879 -3.625 -2.196 -0.925 -3.630 -2.231 -0.379 -0.276 0.119 0.007
H25 -1.202 -2.371 -3.547 -1.171 -2.383 -3.537 0.525 -0.503 0.811 0.015
H26 1.582 -3.457 -2.540 1.557 -3.457 -2.517 -0.591 0.500 -0.202 0.005
H27 1.326 -2.139 -3.803 1.326 -2.206 -3.821 -0.445 -0.606 0.548 0.015
H28 -0.191 -1.287 2.632 -0.194 -1.299 2.630 0.143 -0.219 -0.195 0.001
H29 1.275 -3.188 3.156 1.269 -3.204 3.169 -0.285 -0.576 0.882 0.011
H30 1.944 -3.221 1.481 1.958 -3.209 1.486 -0.029 0.278 0.381 0.002
H31 2.091 -0.830 3.455 2.081 -0.830 3.463 -0.184 0.209 0.676 0.004
H32 2.703 -0.845 1.773 2.721 -0.863 1.752 -0.115 -0.137 0.029 0.000
H33 -1.907 -0.441 -0.977 -1.897 -0.413 -0.952 0.588 1.386 0.767 0.032
H34 -2.838 1.928 -1.276 -2.810 1.865 -1.274 0.751 -0.445 0.600 0.025

Sum of the work: 0.475 eV. Energy above the relaxed shape: 0.479 eV

# O=C(CO)C(=O)Cc1cccs1

atom x y z x0 y0 z0 Fx Fy Fz work
O1 -0.503 0.272 -1.924 -0.498 0.267 -2.046 8.568 14.427 -11.166 0.666
C2 -0.940 -0.500 -1.361 -1.041 -0.541 -1.326 -9.809 -15.590 12.191 1.028
C3 -1.132 -2.001 -1.754 -1.211 -1.977 -1.737 -3.464 1.385 0.632 0.159
O4 -0.741 -2.215 -3.034 -0.664 -2.208 -3.003 1.040 0.130 -1.662 0.015
C5 -1.671 -0.202 0.112 -1.612 -0.128 0.034 4.317 4.674 -2.521 0.399
O6 -2.359 -0.937 0.665 -2.367 -0.880 0.604 -2.464 -2.461 2.036 -0.122
C7 -1.117 1.348 0.635 -1.154 1.203 0.583 -1.392 -2.516 -1.018 0.235
C8 0.302 1.103 1.094 0.241 1.049 1.119 -2.006 0.433 -0.151 0.048
C9 1.459 1.287 0.411 1.424 1.217 0.451 2.323 -1.581 2.021 0.055
C10 2.634 0.918 1.329 2.557 0.920 1.257 -0.335 1.886 -3.135 0.128
C11 2.107 0.650 2.565 2.210 0.525 2.517 5.703 -1.824 1.086 0.382
S12 0.516 0.515 2.711 0.513 0.510 2.730 -3.045 0.690 -0.512 -0.002
H13 -0.665 -2.608 -1.017 -0.734 -2.605 -0.978 0.685 -0.666 0.563 -0.014
H14 -2.312 -2.232 -1.640 -2.277 -2.215 -1.716 2.475 0.630 -0.131 0.054
H15 -0.355 -1.389 -3.388 -0.299 -1.367 -3.303 -0.261 -0.633 0.251 -0.004
H16 -1.100 1.928 -0.364 -1.146 1.941 -0.217 -0.484 -0.358 2.135 0.166
H17 -1.881 1.524 1.485 -1.852 1.504 1.360 1.402 0.583 -1.616 0.115
H18 1.562 1.397 -0.655 1.471 1.535 -0.579 -0.127 0.531 -0.011 0.042
H19 3.736 1.066 0.866 3.578 1.000 0.918 -2.668 -0.667 1.854 0.281
H20 2.702 0.182 3.396 2.860 0.252 3.332 -0.457 0.926 -0.848 0.023

Sum of the work: 3.653 eV. Energy above the relaxed shape: 3.574 eV

# O=C(NCl)N[C@H]1CO1

atom x y z x0 y0 z0 Fx Fy Fz work
O1 0.130 2.150 0.879 0.228 2.065 0.865 0.000 -3.452 -1.582 0.158
C2 -0.412 1.287 0.141 -0.456 1.368 0.149 -3.123 6.936 0.901 0.353
N3 -1.641 1.955 -0.519 -1.528 1.954 -0.544 7.170 -10.819 -5.392 0.478
Cl4 -2.874 1.038 -1.008 -2.854 0.974 -1.016 -2.118 -1.306 -0.720 0.023
N5 -0.231 0.034 -0.173 -0.246 0.047 -0.091 1.817 -0.345 2.316 0.079
C6 0.862 -0.625 0.435 0.939 -0.577 0.363 0.040 -1.991 -4.494 0.116
C7 1.202 -2.017 0.169 1.160 -1.994 0.132 -0.694 -1.782 -0.083 -0.004
O8 1.771 -1.127 -0.730 1.868 -0.997 -0.628 0.744 1.568 1.423 0.211
H9 -1.815 2.653 -0.071 -1.863 2.766 -0.044 -2.988 10.121 6.674 0.734
H10 -0.875 -0.384 -0.760 -0.804 -0.418 -0.785 -1.247 -1.124 -1.266 -0.009
H11 1.315 -0.051 1.124 1.367 -0.066 1.213 1.645 1.726 2.195 0.128
H12 0.396 -2.495 -0.414 0.424 -2.554 -0.433 0.292 -0.840 1.085 0.019
H13 1.914 -2.668 0.824 1.767 -2.568 0.819 -1.538 1.307 -1.058 0.181

Sum of the work: 2.465 eV. Energy above the relaxed shape: 2.402 eV